Calculated reaction enthalpies from bond strengths (gas phase, 298.15 K, bond dissociation enthalpies in kJ/mol, from a machine-learned potential, ±2 kJ/mol)

C[N+](C)([O-])CCC=O + C -> CC[N+](C)(C)[O-] + CC=O
Broken: C-C in C[N+](C)([O-])CCC=O 355, C-H in C 438
Formed: C-C in CC[N+](C)(C)[O-] 381, C-H in CC=O 399
ΔH = 793 - 780 = 13 kJ/mol